Conformers of NCC(=O)CCC(=O)c1ccc(Cl)cc1 (computed, gas phase, atoms numbered as in the SMILES, hydrogens last, machine-learned potential, ±0.1 kcal/mol)

conformer	shape	relative energy (kcal/mol)
1	H16-N1-C2-C3 -60°; N1-C2-C3-O4 1°; C2-C3-C5-C6 -145°; C3-C5-C6-C7 65°; C5-C6-C7-O8 0°	0.00
2	H16-N1-C2-C3 26°; N1-C2-C3-O4 -15°; C2-C3-C5-C6 150°; C3-C5-C6-C7 -66°; C5-C6-C7-O8 -2°	0.59
3	H16-N1-C2-C3 -57°; N1-C2-C3-O4 0°; C2-C3-C5-C6 -179°; C3-C5-C6-C7 180°; C5-C6-C7-O8 0°	1.39
4	H16-N1-C2-C3 -56°; N1-C2-C3-O4 1°; C2-C3-C5-C6 -174°; C3-C5-C6-C7 66°; C5-C6-C7-O8 38°	1.48
5	H16-N1-C2-C3 29°; N1-C2-C3-O4 -17°; C2-C3-C5-C6 171°; C3-C5-C6-C7 180°; C5-C6-C7-O8 1°	2.00